Electron affinities of radicals (computed, isolated molecules, 298.15 K, from a machine-learned potential, ±1.9 kJ/mol):

radical: anion, electron affinity (kJ/mol)
- C=C(C)C([O])(C#N)CN: C=C(C)C([O-])(C#N)CN, 300.8
- CSC1=NN=N[N]1: CSc1nnn[n-]1, 354.5